# Reaction enthalpies from bond strengths, computed (isolated molecules, 298.15 K, bond dissociation enthalpies in kJ/mol, machine-learned potential, ±2 kJ/mol)

O=C(C[N+](=O)[O-])OO[N+](=O)[O-] + C (methane) -> COOC(=O)C[N+](=O)[O-] + O=[NH+][O-]
Broken: O-N in O=C(C[N+](=O)[O-])OO[N+](=O)[O-] 116.7, C-H in C (methane) 438.0
Formed: O-C in COOC(=O)C[N+](=O)[O-] 318.8, N-H in O=[NH+][O-] 294.5
ΔH = 554.7 - 613.3 = -58.6 kJ/mol